Effects of one substituent (computed, isolated molecules, 298.15 K, ±2 kJ/mol)

Bond dissociation enthalpy:

substituent        molecule              product                        bond dissociation enthalpy (kJ/mol)
dimethylphosphino  Cc1ccc(CCP(C)C)cc1    Cc1ccc([CH]CP(C)C)cc1 + [H]    361.7
chloro             Cc1ccc(CCCl)cc1       Cc1ccc([CH]CCl)cc1 + [H]       368.6
ethynyl            C#CCCc1ccc(C)cc1      C#CC[CH]c1ccc(C)cc1 + [H]      371.5
bromo              Cc1ccc(CCBr)cc1       Cc1ccc([CH]CBr)cc1 + [H]       362.4
methoxycarbonyl    COC(=O)CCc1ccc(C)cc1  COC(=O)C[CH]c1ccc(C)cc1 + [H]  369.5

Deprotonation enthalpy:

substituent    molecule                             product                                 deprotonation enthalpy (kJ/mol)
tert-butyl     CC(C)(C)N1CC(S(C)(=O)=O)CC1=O        CC(C)(C)N1C[C-](S(C)(=O)=O)CC1=O        1504.3
amino          CS(=O)(=O)C1CC(=O)N(N)C1             CS(=O)(=O)[C-]1CC(=O)N(N)C1             1494.8
cyano          CS(=O)(=O)C1CC(=O)N(C#N)C1           CS(=O)(=O)[C-]1CC(=O)N(C#N)C1           1445.0
nitro          CS(=O)(=O)C1CC(=O)N([N+](=O)[O-])C1  CS(=O)(=O)[C-]1CC(=O)N([N+](=O)[O-])C1  1448.1
dimethylamino  CN(C)N1CC(S(C)(=O)=O)CC1=O           CN(C)N1C[C-](S(C)(=O)=O)CC1=O           1501.8

Loss of hydrogen from the alcohol:

substituent     molecule               product                          reaction enthalpy (kJ/mol)
methylsulfonyl  CP(C)CC(CO)S(C)(=O)=O  CP(C)CC(C=O)S(C)(=O)=O + [H][H]  85.4
cyclobutyl      CP(C)CC(CO)C1CCC1      CP(C)CC(C=O)C1CCC1 + [H][H]      72.5
H               CP(C)CCCO              CP(C)CCC=O + [H][H]              72.8
cyclopropyl     CP(C)CC(CO)C1CC1       CP(C)CC(C=O)C1CC1 + [H][H]       76.7
allyl           C=CCC(CO)CP(C)C        C=CCC(C=O)CP(C)C + [H][H]        74.0